# Calculated reaction energies (isolated molecules, 298.15 K, ±0.8 kcal/mol)

| reaction | type | reaction enthalpy (kcal/mol) | ΔG (kcal/mol) |
| --- | --- | --- | --- |
| Sc1ccnc(Cc2ccccc2)c1 + O[N+](=O)[O-] ⇌ O=[N+]([O-])c1cnc(Cc2ccccc2)cc1S + O | nitration of the aromatic ring with nitric acid | -26.9 | -24.9 |
| Sc1ccnc(Cc2ccccc2)c1 + O[N+](=O)[O-] ⇌ O=[N+]([O-])c1cccc(Cc2cc(S)ccn2)c1 + O | nitration of the aromatic ring with nitric acid | -31.2 | -29.3 |
| Sc1ccnc(Cc2ccccc2)c1 + ClCl ⇌ Sc1ccnc(Cc2ccccc2Cl)c1 + Cl | chlorination of the aromatic ring | -30.1 | -29.1 |
| Sc1ccnc(Cc2ccccc2)c1 + ClCl ⇌ Sc1ccnc(Cc2ccc(Cl)cc2)c1 + Cl | chlorination of the aromatic ring | -29.6 | -28.8 |
| Sc1ccnc(Cc2ccccc2)c1 + ClCl ⇌ Sc1ccnc(C(Cl)c2ccccc2)c1 + Cl | chlorination of a saturated carbon | -27.6 | -26.8 |